# Computed geometry and vibrations of FCCCC1CC1, C6H11F (isolated molecules, Å, at the energy minimum)

18
C6H11F
F -0.286 -2.110 -1.333
C -0.931 -0.907 -1.613
C 0.082 0.207 -1.705
C 0.905 0.393 -0.432
C 0.079 0.763 0.771
C 0.636 0.519 2.144
C -0.505 -0.320 1.637
H -1.463 -1.039 -2.554
H -1.648 -0.734 -0.813
H -0.462 1.128 -1.934
H 0.746 0.011 -2.549
H 1.448 -0.530 -0.219
H 1.656 1.165 -0.610
H -0.523 1.657 0.659
H 0.426 1.242 2.917
H 1.610 0.056 2.205
H -1.479 -0.160 2.073
H -0.291 -1.341 1.356

Vibrational wavenumbers, cm⁻¹: 68, 88, 178, 217, 290, 362, 419, 531, 759, 790, 807, 839, 887, 918, 963, 977, 1036, 1057, 1081, 1096, 1116, 1139, 1168, 1205, 1227, 1259, 1265, 1321, 1351, 1397, 1426, 1438, 1474, 1479, 1496, 1518, 1524, 3030, 3035, 3067, 3076, 3085, 3123, 3140, 3142, 3147, 3226, 3239
Zero-point energy: 4.369 eV
Entropy at 298.15 K (vibrations below 60 cm^-1 counted as 60): 359.8 J/(mol K)
Rotational constants (GHz): 4.583, 1.646, 1.410